**Calculated proton affinities (isolated molecules, 298.15 K, from a machine-learned potential, ±0.4 kcal/mol)**

COCCN=C=S

| ion formed | atom | proton affinity (kcal/mol) |
| --- | --- | --- |
| COCC[NH+]=C=S | N | 198.8 |
| C[OH+]CCN=C=S | O | 194.4 |
| COCCN=C=[SH+] | S | 193.6 |

N#Cc1cccc(CCO)c1

| ion formed | atom | proton affinity (kcal/mol) |
| --- | --- | --- |
| [NH+]#Cc1cccc(CCO)c1 | N | 198.4 |
| N#Cc1cccc(CC[OH2+])c1 | O | 186.2 |

CN(C)C=CCBr

| ion formed | atom | proton affinity (kcal/mol) |
| --- | --- | --- |
| C[NH+](C)C=CCBr | N | 216.6 |